**Conformers of C=C[C@@H](C#N)OC/C=C\c1ccc(Cl)cc1 (computed, isolated molecules, atoms numbered as in the SMILES, hydrogens last, ±0.1 kcal/mol)**

conformer: shape | energy above the lowest (kcal/mol)
1: C1-C2-C3-C4 2°; C2-C3-O6-C7 165°; C3-O6-C7-C8 -179°; O6-C7-C8-C9 -100°; C8-C9-C10-C11 38° | 0.00
2: C1-C2-C3-C4 -7°; C2-C3-O6-C7 -58°; C3-O6-C7-C8 -86°; O6-C7-C8-C9 117°; C8-C9-C10-C11 -129° | 0.50
3: C1-C2-C3-C4 2°; C2-C3-O6-C7 171°; C3-O6-C7-C8 -71°; O6-C7-C8-C9 117°; C8-C9-C10-C11 -135° | 0.67
4: C1-C2-C3-C4 119°; C2-C3-O6-C7 172°; C3-O6-C7-C8 -178°; O6-C7-C8-C9 95°; C8-C9-C10-C11 -39° | 0.91